Vibrations, calculated (gas phase, harmonic):

CO[C@H]1COCS[C@@H]1CCc1nncnc1F, C10H14FN3O2S:

Harmonic vibrations (cm^-1): 18, 30, 44, 70, 78, 94, 131, 144, 170, 172, 247, 274, 282, 330, 337, 370, 396, 408, 450, 474, 501, 504, 569, 584, 613, 658, 717, 739, 771, 804, 828, 908, 935, 962, 971, 980, 1002, 1020, 1032, 1067, 1079, 1109, 1132, 1151, 1162, 1174, 1186, 1198, 1208, 1236, 1243, 1279, 1286, 1308, 1318, 1330, 1336, 1344, 1355, 1387, 1403, 1407, 1414, 1464, 1478, 1482, 1483, 1500, 1501, 1507, 1516, 1564, 1634, 2998, 3007, 3010, 3013, 3026, 3037, 3060, 3068, 3094, 3119, 3120, 3138, 3145, 3218
Zero-point energy: 645 kJ/mol
Entropy at 298.15 K (vibrations below 60 cm^-1 counted as 60): 542.7 J/(mol K)
Rotational constants (GHz): 0.807, 0.203, 0.179

CO[C@H]1C=C(CCl)C1, C6H9ClO:

Harmonic vibrations (cm^-1): 59, 76, 112, 169, 200, 274, 319, 443, 478, 498, 650, 754, 788, 865, 919, 963, 999, 1009, 1050, 1111, 1151, 1164, 1186, 1205, 1229, 1245, 1259, 1290, 1341, 1381, 1473, 1482, 1486, 1500, 1515, 1679, 2997, 3002, 3056, 3058, 3088, 3117, 3145, 3154, 3211
Zero-point energy: 366 kJ/mol
Entropy at 298.15 K (vibrations below 60 cm^-1 counted as 60): 389.5 J/(mol K)
Rotational constants (GHz): 5.810, 0.695, 0.658

COc1cccc(C(=O)CO)c1, C9H10O3:

Harmonic vibrations (cm^-1): 42, 95, 111, 127, 162, 218, 237, 283, 340, 349, 408, 454, 458, 480, 518, 574, 628, 670, 698, 788, 800, 872, 899, 912, 994, 1012, 1025, 1049, 1081, 1107, 1141, 1183, 1183, 1209, 1239, 1267, 1298, 1315, 1332, 1369, 1450, 1473, 1494, 1502, 1507, 1516, 1530, 1640, 1649, 1736, 3015, 3028, 3049, 3099, 3164, 3194, 3207, 3216, 3229, 3712
Zero-point energy: 463 kJ/mol
Entropy at 298.15 K (vibrations below 60 cm^-1 counted as 60): 434.8 J/(mol K)
Rotational constants (GHz): 1.842, 0.536, 0.417